Bond dissociation enthalpies, computed (isolated molecules, 298.15 K, machine-learned potential, ±0.02 eV):

O=C(CCl)c1cccc(O)c1:

bond,radicals formed,bond dissociation enthalpy (eV)
C-Cl,[CH2]C(=O)c1cccc(O)c1 + chlorine atom ([Cl]),3.268
C-C,O=[C]c1cccc(O)c1 + [CH2]Cl,3.453
O-H,[O]c1cccc(C(=O)CCl)c1 + hydrogen atom ([H]),3.872
C-H,O=C([CH]Cl)c1cccc(O)c1 + hydrogen atom ([H]),3.903
C-C,O=[C]CCl + Oc1c[c]ccc1,4.239
C-O,O=C(CCl)c1c[c]ccc1 + hydroxyl radical ([OH]),4.858
C-H,O=C(CCl)c1[c]ccc(O)c1 + hydrogen atom ([H]),4.900
C-H,O=C(CCl)c1c[c]cc(O)c1 + hydrogen atom ([H]),4.906
C-H,O=C(CCl)c1[c]c(O)ccc1 + hydrogen atom ([H]),4.914
C-H,O=C(CCl)c1cc[c]c(O)c1 + hydrogen atom ([H]),4.950

C=C=COc1ccccc1:

bond,radicals formed,bond dissociation enthalpy (eV)
C-O,[CH]=C=C + phenoxy radical ([O]c1ccccc1),2.316
C-O,C=C=C[O] + phenyl radical ([c]1ccccc1),3.362
C-H,[CH]=C=COc1ccccc1 + hydrogen atom ([H]),3.782
C-H,C=C=[C]Oc1ccccc1 + hydrogen atom ([H]),4.105
C-H,C=C=COc1c[c]ccc1 + hydrogen atom ([H]),4.880
C-H,C=C=COc1[c]cccc1 + hydrogen atom ([H]),4.902
C-H,C=C=COc1cc[c]cc1 + hydrogen atom ([H]),4.924